## Computed tautomers (isolated molecules, 298.15 K, from a machine-learned potential, ±2 kJ/mol)

tautomer A: tautomer B, ΔH (A to B) (kJ/mol), ΔG (A to B) (kJ/mol)
N#Cc1ncccc1O: N#CC1=NC=CCC1=O, 109, 104
N#Cc1ncccc1S: N#CC1=NC=CCC1=S, 132, 130
NC(=O)c1cccnc1CO: N=C(O)c1cccnc1CO, 54, 56
NC(=O)c1cccnc1Cc1ccccc1: N=C(O)C1C=CC=NC1=Cc1ccccc1, 163, 163
NC(=O)c1cccnc1Cc1ccccc1: NC(=O)C1=CC=CNC1=Cc1ccccc1, 76, 75
NC(=O)c1cccnc1Cc1ccccc1: N=C(O)C1=CC=CNC1=Cc1ccccc1, 123, 123
NC(=O)c1cccnc1Cc1ccccc1: N=C(O)c1cccnc1Cc1ccccc1, 49, 51
NC(=O)c1cccnc1S: NC(=O)c1ccc[nH]c1=S, -12, -10
NC(=O)c1cccnc1S: N=C(O)c1cccnc1S, 48, 50
NC(=O)c1cccnc1S: NC(=O)C1C=CC=NC1=S, 117, 116
NC(=O)c1ncccc1-c1ccccc1: N=C(O)c1ncccc1-c1ccccc1, 50, 51